Relaxed molecules: computed positions (bohr); atoms in the order of the SMILES, hydrogens last

21
C7H10O3S
C -6.514 2.633 -5.277
S -6.245 -0.013 -3.150
C -3.068 0.155 -2.417
C -1.877 -1.459 -0.871
C 0.832 -1.104 -0.396
O 2.160 0.518 -1.300
O 1.700 -2.851 1.251
C 4.342 -2.703 1.770
C 5.086 -0.621 3.608
C 3.046 0.871 4.894
O 7.313 -0.292 4.004
H -6.000 4.379 -4.328
H -8.486 2.725 -5.841
H -5.349 2.347 -6.942
H -1.992 1.675 -3.270
H -2.817 -3.019 0.050
H 5.413 -2.444 0.036
H 4.835 -4.507 2.622
H 3.890 2.045 6.347
H 1.636 -0.390 5.705
H 2.092 2.057 3.506

Bonds of each atom but hydrogen, with their lengths:
C1: S2 3.406, H12 2.053, H13 2.053, H14 2.052
S2: C1 3.406, C3 3.265
C3: S2 3.265, C4 2.533, H15 2.048
C4: C3 2.533, C5 2.773, H16 2.041
C5: C4 2.773, O6 2.283, O7 2.553
O6: C5 2.283
O7: C5 2.553, C8 2.697
C8: O7 2.697, C9 2.875, H17 2.054, H18 2.055
C9: C8 2.875, C10 2.836, O11 2.286
C10: C9 2.836, H19 2.050, H20 2.058, H21 2.060
O11: C9 2.286

Double bonds: C3=C4, C5=O6, C9=O11

SMILES: CS/C=C/C(=O)OCC(C)=O

---

28
C9H16O3
C -5.629 1.629 -2.843
C -4.402 1.786 -0.647
C -3.103 4.147 0.224
C -4.265 -0.443 1.122
C -1.568 -1.138 1.745
O -0.585 -0.849 3.780
O -0.409 -2.131 -0.285
C 2.252 -2.649 -0.070
C 2.757 -5.092 -1.463
C 3.671 -0.455 -1.259
O 3.203 1.890 -0.096
C 4.480 2.185 2.235
H -6.527 -0.105 -3.441
H -5.757 3.242 -4.092
H -3.436 5.697 -1.085
H -1.070 3.837 0.369
H -3.779 4.701 2.093
H -5.184 0.006 2.908
H -5.190 -2.072 0.269
H 2.713 -2.826 1.926
H 2.186 -4.925 -3.435
H 1.706 -6.636 -0.607
H 4.761 -5.550 -1.395
H 3.058 -0.262 -3.216
H 5.700 -0.883 -1.242
H 6.513 1.891 1.992
H 4.149 4.114 2.850
H 3.755 0.896 3.671

Bonds of each atom but hydrogen, with their lengths:
C1: C2 2.520, H13 2.042, H14 2.044
C2: C1 2.520, C3 2.832, C4 2.849
C3: C2 2.832, H15 2.056, H16 2.062, H17 2.063
C4: C2 2.849, C5 2.854, H18 2.058, H19 2.058
C5: C4 2.854, O6 2.278, O7 2.540
O6: C5 2.278
O7: C5 2.540, C8 2.719
C8: O7 2.719, C9 2.857, C10 2.871, H20 2.056
C9: C8 2.857, H21 2.060, H22 2.055, H23 2.057
C10: C8 2.871, O11 2.659, H24 2.060, H25 2.074
O11: C10 2.659, C12 2.674
C12: O11 2.674, H26 2.068, H27 2.052, H28 2.061

Double bonds: C1=C2, C5=O6

SMILES: C=C(C)CC(=O)O[C@@H](C)COC

---

18
C6H8FNO2
C 4.957 -1.942 -4.738
C 2.703 -0.914 -4.324
C 1.000 -1.660 -2.194
F 2.100 -3.632 -0.834
N 0.498 0.432 -0.604
C -1.482 0.382 1.061
C -1.777 1.907 3.067
C -4.078 1.669 4.567
O -5.812 0.232 4.181
O -4.085 3.296 6.541
H 5.675 -3.426 -3.537
H 6.114 -1.320 -6.299
H 1.970 0.564 -5.533
H -0.798 -2.394 -2.885
H 2.005 1.498 -0.142
H -2.943 -0.988 0.639
H -0.387 3.293 3.619
H -5.660 3.004 7.412

Bonds of each atom but hydrogen, with their lengths:
C1: C2 2.512, H11 2.040, H12 2.040
C2: C1 2.512, C3 2.827, H13 2.045
C3: C2 2.827, F4 2.636, N5 2.675, H14 2.061
F4: C3 2.636
N5: C3 2.675, C6 2.587, H15 1.903
C6: N5 2.587, C7 2.537, H16 2.047
C7: C6 2.537, C8 2.757, H17 2.039
C8: C7 2.757, O9 2.285, O10 2.558
O9: C8 2.285
O10: C8 2.558, H18 1.823

Double bonds: C1=C2, C6=C7, C8=O9

SMILES: C=C[C@@H](F)N/C=C/C(=O)O

---

29
C8H18ClNSi
C -2.148 0.327 -4.736
N -0.836 -0.553 -2.507
C -0.801 -3.091 -2.034
C 0.823 -4.380 -0.553
C 0.463 -7.108 -0.099
Cl -0.826 -7.735 3.039
C 1.259 1.018 -1.630
Si 0.543 2.579 1.509
C -2.357 4.540 1.043
C -0.026 0.190 4.031
C 3.287 4.637 2.351
H -3.778 -0.874 -5.096
H -0.929 0.315 -6.410
H -2.819 2.249 -4.432
H -2.325 -4.116 -2.947
H 2.324 -3.444 0.464
H -0.877 -7.937 -1.413
H 2.215 -8.171 -0.140
H 1.565 2.507 -3.030
H 3.009 -0.089 -1.592
H -2.064 6.001 -0.382
H -2.901 5.475 2.799
H -3.939 3.364 0.442
H -1.507 -1.137 3.489
H -0.607 1.124 5.775
H 1.666 -0.911 4.443
H 3.624 6.074 0.912
H 5.015 3.535 2.560
H 2.950 5.610 4.138

Bonds of each atom but hydrogen, with their lengths:
C1: N2 2.732, H12 2.056, H13 2.071, H14 2.058
N2: C1 2.732, C3 2.582, C7 2.762
C3: N2 2.582, C4 2.548, H15 2.051
C4: C3 2.548, C5 2.789, H16 2.040
C5: C4 2.789, Cl6 3.450, H17 2.052, H18 2.050
Cl6: C5 3.450
C7: N2 2.762, Si8 3.578, H19 2.067, H20 2.071
Si8: C7 3.578, C9 3.532, C10 3.520, C11 3.532
C9: Si8 3.532, H21 2.062, H22 2.062, H23 2.061
C10: Si8 3.520, H24 2.061, H25 2.062, H26 2.060
C11: Si8 3.532, H27 2.061, H28 2.060, H29 2.062

Double bond: C3=C4

SMILES: CN(/C=C/CCl)C[Si](C)(C)C

---

18
C4H10N2O2
C 0.593 -5.901 -1.903
O 1.180 -3.309 -1.697
C -0.270 -2.130 0.177
C 0.419 0.626 0.286
N 2.046 1.754 -1.056
O -0.972 1.791 2.057
C -0.439 4.469 2.396
N -1.259 6.065 0.407
H 0.974 -6.892 -0.130
H -1.393 -6.171 -2.405
H 1.782 -6.678 -3.385
H -2.296 -2.294 -0.224
H 0.069 -2.977 2.036
H 2.861 0.471 -2.231
H 1.590 4.666 2.636
H -1.425 4.925 4.133
H -0.319 5.652 -1.202
H -3.137 5.930 0.112

Bonds of each atom but hydrogen, with their lengths:
C1: O2 2.666, H9 2.067, H10 2.066, H11 2.053
O2: C1 2.666, C3 2.647
C3: O2 2.647, C4 2.843, H12 2.072, H13 2.071
C4: C3 2.843, N5 2.392, O6 2.535
N5: C4 2.392, H14 1.921
O6: C4 2.535, C7 2.751
C7: O6 2.751, N8 2.679, H15 2.053, H16 2.049
N8: C7 2.679, H17 1.909, H18 1.906

Double bond: C4=N5

SMILES: COCC(=N)OCN

---

19
C7H11Cl
C 0.703 -1.664 3.622
C 1.167 0.477 2.357
C 1.847 2.888 3.690
C 1.138 0.612 -0.420
C -0.591 -0.360 -1.999
C -2.904 -1.800 -1.224
C -0.271 0.054 -4.771
Cl 0.162 -2.899 -6.410
H 0.303 -3.413 2.648
H 0.763 -1.709 5.664
H 0.476 4.369 3.268
H 3.686 3.571 3.054
H 1.921 2.619 5.726
H 2.672 1.697 -1.253
H -4.511 -1.225 -2.380
H -3.351 -1.493 0.756
H -2.641 -3.820 -1.526
H -1.946 0.898 -5.612
H 1.377 1.200 -5.192

Bonds of each atom but hydrogen, with their lengths:
C1: C2 2.530, H9 2.041, H10 2.043
C2: C1 2.530, C3 2.838, C4 2.780
C3: C2 2.838, H11 2.062, H12 2.062, H13 2.055
C4: C2 2.780, C5 2.535, H14 2.055
C5: C4 2.535, C6 2.833, C7 2.821
C6: C5 2.833, H15 2.061, H16 2.053, H17 2.059
C7: C5 2.821, Cl8 3.405, H18 2.056, H19 2.051
Cl8: C7 3.405

Double bonds: C1=C2, C4=C5

SMILES: C=C(C)/C=C(\C)CCl